A relaxed molecule: computed positions (Å); atoms in the order of the SMILES, hydrogens last

C=CCCCO[N+](=O)[O-]

{"atoms": ["C", "C", "C", "C", "C", "O", "N", "O", "O", "H", "H", "H", "H", "H", "H", "H", "H", "H"],
 "positions": [[2.021, 0.853, 1.051], [1.89, 0.049, -0.002], [1.0, -1.154, -0.04], [-0.124, -1.016, -1.071], [-1.044, 0.153, -0.802], [-1.654, -0.125, 0.476], [-2.497, 0.895, 0.921], [-2.66, 1.843, 0.192], [-2.964, 0.679, 2.004], [1.48, 0.661, 1.969], [2.671, 1.716, 1.026], [2.444, 0.272, -0.91], [0.573, -1.324, 0.948], [1.589, -2.037, -0.295], [-0.708, -1.935, -1.109], [0.302, -0.865, -2.066], [-1.821, 0.243, -1.558], [-0.496, 1.09, -0.733]]}